# Reaction energies, calculated (isolated molecules, 298.15 K, ±0.6 kcal/mol)

| reaction | heat of reaction (kcal/mol) | ΔG (kcal/mol) | log10 K |
| --- | --- | --- | --- |
| CN(CN)C(=O)CC=O + ClCl = NCN(CCl)C(=O)CC=O + Cl | -31.3 | -30.6 | 22.4 |